# Computed reaction enthalpies from bond strengths (isolated molecules, 298.15 K, bond dissociation enthalpies in kJ/mol, ±2 kJ/mol)

C=CC=CC=CSC + O → CSC=CO + C=CC=C; broken C-C in C=CC=CC=CSC 497, O-H in O 496; formed C-O in CSC=CO 471, C-H in C=CC=C 468; ΔH 993 - 939 = 54 kJ/mol

C=CC=CC=Cc1cccs1 + ClCl → Clc1cccs1 + C=CC=CC=CCl; broken C-C in C=CC=CC=Cc1cccs1 521, Cl-Cl in ClCl 242; formed C-Cl in Clc1cccs1 409, C-Cl in C=CC=CC=CCl 402; ΔH 763 - 811 = -48 kJ/mol

C=CC=CCF + F → FC=CC=CCF + [H][H]; broken C-H in C=CC=CCF 468, F-H in F 570; formed C-F in FC=CC=CCF 521, H-H in [H][H] 435; ΔH 1038 - 956 = 82 kJ/mol

C=CC=CCOC + CCl → C + COCC=CC=CCl; broken H-C in C=CC=CCOC 468, C-Cl in CCl 350; formed H-C in C 438, C-Cl in COCC=CC=CCl 402; ΔH 818 - 840 = -22 kJ/mol

C=CC=CCl + Br → C=CBr + C=CCl; broken C-C in C=CC=CCl 489, Br-H in Br 365; formed C-Br in C=CBr 334, C-H in C=CCl 469; ΔH 854 - 803 = 51 kJ/mol

C=CC=Cc1ccc(C#N)cc1 + Br → N#Cc1ccc(Br)cc1 + C=CC=C; broken C-C in C=CC=Cc1ccc(C#N)cc1 497, Br-H in Br 365; formed C-Br in N#Cc1ccc(Br)cc1 342, C-H in C=CC=C 468; ΔH 862 - 810 = 52 kJ/mol